## Computed geometry (gas phase, Å, at the energy minimum)

16
C4H7F2NO2
F -0.100 -1.293 1.983
O -0.542 -0.358 -0.691
H -2.548 2.117 -1.381
C -2.301 1.172 -0.912
C 1.475 -0.349 0.499
H 2.552 -0.357 0.328
H 1.186 0.630 0.890
O -0.010 1.680 -1.485
H -2.877 0.361 -1.350
F 1.992 -1.223 2.600
C -0.838 0.909 -1.074
H 1.310 -2.419 1.152
N 0.857 -0.673 -0.779
H 1.208 -0.002 -1.459
C 1.173 -1.407 1.530
H -2.537 1.212 0.150

Structure: CC(=O)ONCC(F)F

14
C3H3F3N4O
H -0.078 -0.787 -2.904
F -1.231 -0.070 1.895
C 0.183 -0.614 -0.806
N 0.641 1.560 -1.055
N -0.126 -1.903 -0.386
C -0.392 0.977 1.921
C 0.494 0.559 -0.164
F -1.071 2.033 1.507
N 0.443 1.076 -2.247
O 0.715 0.738 1.179
N 0.151 -0.231 -2.099
H 0.597 -2.573 -0.607
H -0.322 -1.929 0.603
F -0.005 1.166 3.164

Structure: Nc1[nH]nnc1OC(F)(F)F

28
C12H14N2
C -1.374 -1.278 0.401
H -1.589 0.395 2.399
C -2.190 -4.156 -1.846
H -2.923 -4.948 -1.926
H -3.040 -3.333 -0.056
H 1.415 3.791 2.441
C 2.042 3.097 1.884
C -0.346 -3.147 -2.707
H 0.324 -0.091 -0.014
H 2.225 4.626 0.224
N -1.256 -4.123 -2.798
C -0.325 -2.194 -1.701
H 0.923 2.220 -0.882
H 2.923 2.847 2.470
H 0.407 -3.130 -3.484
C 0.959 2.759 0.063
C -2.256 -3.248 -0.797
H -2.206 -1.415 1.086
C 1.171 1.942 1.361
C 2.230 3.558 0.422
C -1.305 -2.232 -0.705
H 0.065 3.374 0.162
C -0.518 -0.271 0.641
H 0.446 -1.437 -1.703
C -0.715 0.612 1.787
H 1.790 1.062 1.160
N 0.004 1.605 2.147
H 3.118 3.117 -0.029

Structure: C(/C=C/c1ccncc1)=N/C1CCC1

28
C12H14N2
C 0.581 0.460 0.374
H 0.854 -2.505 4.823
H -0.722 1.015 -5.663
C 1.619 -1.952 2.764
H -1.362 -1.271 3.313
C -0.931 1.009 -4.601
H 2.333 -1.271 3.223
N -2.061 0.400 -4.230
H 0.845 2.092 -4.083
C -1.519 0.970 -1.957
H 2.148 -2.700 2.178
C -0.280 -1.179 3.379
H 0.064 -0.256 -0.270
C 0.518 -1.132 2.058
C -2.336 0.398 -2.924
H 1.620 2.340 0.431
H -3.263 -0.081 -2.635
H -0.021 -0.313 3.986
H 1.026 3.159 -1.722
C -0.329 1.585 -2.346
C -0.051 1.614 -3.714
C 0.554 -2.414 3.783
N 0.891 0.172 1.579
C 0.955 1.752 -0.187
H 0.022 -1.733 1.285
C 0.592 2.222 -1.394
H 0.075 -3.340 3.468
H -1.822 0.961 -0.920

Structure: C(=C/c1ccncc1)/C=N/C1CCC1

28
C11H16S
C -0.846 1.654 0.389
H 0.224 3.190 -0.639
C 1.660 1.960 0.382
H 1.338 -4.012 -1.443
H 2.746 -1.941 -1.440
H -3.574 -1.098 0.623
H 1.868 -0.933 0.666
C -2.181 0.125 1.710
H 1.207 -1.647 -2.227
H -2.445 -0.289 2.674
C 1.670 -1.877 -1.265
H 1.767 1.419 1.323
H 0.215 3.359 1.114
C 1.141 -3.204 -0.740
H -1.228 1.618 -1.718
H 0.065 -3.155 -0.575
C -1.502 1.207 -0.756
C 1.381 -0.745 -0.293
H 0.309 -0.659 -0.125
C -2.480 0.219 -0.674
H 2.444 2.716 0.347
H -0.707 1.454 2.521
H -2.974 -0.124 -1.572
C 0.288 2.636 0.298
H 1.612 -3.463 0.209
C -1.205 1.109 1.622
S 2.025 0.809 -0.967
C -2.817 -0.329 0.558

Structure: CCCSCCc1ccccc1

33
C11H19NO2
C -0.084 0.775 1.136
H 1.332 -2.455 -3.243
H 0.170 2.751 3.835
H -0.123 -3.360 -2.864
C 0.833 2.954 1.740
C 0.161 -0.670 0.730
H -0.675 -1.294 1.060
H -0.965 0.541 -1.760
H 1.768 3.309 2.169
C 1.070 1.733 0.828
H -1.132 2.935 2.676
C 0.419 -2.443 -2.650
C 0.729 -2.328 -1.146
H 1.766 -2.561 -0.911
H 1.202 -0.236 -1.092
H 0.099 -3.012 -0.577
H 0.410 3.783 1.175
H -1.200 0.550 3.012
C -0.263 0.964 2.641
H 1.132 2.010 -0.225
H 1.045 -1.037 1.262
H 0.151 -0.490 -3.588
O -2.275 -2.277 -1.266
H 2.011 1.241 1.090
C 0.387 -0.886 -0.758
H -1.321 -1.448 -3.583
C -0.433 -1.204 -3.006
C -0.155 2.478 2.832
H 0.556 0.456 3.159
O -2.785 -0.311 -0.511
N -2.057 -1.082 -1.120
H -0.991 1.140 0.642
C -0.783 -0.526 -1.688

Structure: O=[N+]([O-])[C@@H]1CCC[C@@H]1CC1CCCC1